# Tautomers, computed (gas phase, 298.15 K, machine-learned potential, ±0.5 kcal/mol)

tautomer A	tautomer B	ΔH (A to B) (kcal/mol)	ΔG (A to B) (kcal/mol)
C=C(O)Oc1cocc1N	CC(=O)Oc1cocc1N	-27.7	-27.9